**Conformers of NC[C@@]12CCCNC[C@]1(S(N)(=O)=O)CCC[C@@H]2F, computed (isolated molecules, atoms numbered as in the SMILES, hydrogens last, from a machine-learned potential, ±0.004 eV)**

conformer	shape	energy above the lowest (eV)
1	H19-N1-C2-C3 -161°; N1-C2-C3-C4 -50°; C8-C9-S10-N11 70°; C9-S10-N11-H32 -57°; hydrogen bond N11-H···N7 2.13 Å; hydrogen bond N11-H···N1 1.97 Å	0.000
2	H19-N1-C2-C3 -85°; N1-C2-C3-C4 66°; C8-C9-S10-N11 -39°; C9-S10-N11-H32 -143°	0.124
3	H19-N1-C2-C3 162°; N1-C2-C3-C4 50°; C8-C9-S10-N11 -62°; C9-S10-N11-H32 -118°; hydrogen bond N7-H···O13 2.14 Å	0.134
4	H19-N1-C2-C3 -55°; N1-C2-C3-C4 47°; C8-C9-S10-N11 -62°; C9-S10-N11-H32 -119°; hydrogen bond N7-H···O12 2.15 Å	0.212
5	H19-N1-C2-C3 -53°; N1-C2-C3-C4 175°; C8-C9-S10-N11 49°; C9-S10-N11-H32 -152°; C2 on C3 equatorial; C4 on C3 axial; C8 on C9 equatorial; S10 on C9 axial; F18 on C17 equatorial; hydrogen bond N11-H···N1 1.92 Å	0.226